Computed geometry (isolated molecules, Å, at the energy minimum)

Nc1ccc(CC(=C=O)CF)cc1, C10H10FNO:

Rotational constants (GHz): 1.526, 0.413, 0.357

23
Nc1ccc(CC(=C=O)CF)cc1 C10H10FNO
H -1.864 -1.410 -1.305
H 3.341 2.563 -1.572
N 3.328 1.942 -0.780
O -4.625 -0.229 0.132
H -1.057 -2.352 -0.065
C 2.244 -0.093 -0.023
H -1.058 1.047 -1.646
H 4.204 1.458 -0.681
H -2.526 -0.059 2.709
C -1.339 -1.338 -0.353
H 3.168 -0.413 0.441
C 2.204 1.114 -0.719
C -2.276 -0.778 0.701
H 1.154 -1.817 0.625
F -1.542 -1.817 2.699
C -1.797 -0.583 2.094
C 0.998 1.512 -1.303
C -0.099 -0.495 -0.502
C -3.528 -0.498 0.408
C 1.105 -0.883 0.080
H -0.852 -0.039 2.096
H 0.951 2.448 -1.844
C -0.132 0.717 -1.191

O=C=C(Br)CCCO, C5H7BrO2:

Rotational constants (GHz): 1.823, 0.885, 0.675

15
O=C=C(Br)CCCO C5H7BrO2
H 0.018 1.510 2.006
C 0.876 -0.082 0.852
C -0.102 1.059 1.018
H 0.676 -0.829 1.622
H -0.484 2.711 0.049
O 0.167 2.011 -0.006
Br -1.272 -2.699 0.169
H 1.891 0.287 1.006
H 1.042 0.022 -1.288
C -1.369 -0.789 -1.771
O -2.076 -0.368 -2.594
H -1.126 0.686 0.932
C 0.795 -0.723 -0.532
H 1.528 -1.528 -0.611
C -0.564 -1.269 -0.851

O=C=C(Br)CCO, C4H5BrO2:

Rotational constants (GHz): 2.003, 1.264, 0.876

12
O=C=C(Br)CCO C4H5BrO2
O 0.312 -1.717 0.348
O 0.616 0.381 -3.165
H -1.503 -0.150 -0.498
C 0.259 0.990 -0.791
H 0.646 -0.132 1.652
H -0.935 -0.924 1.806
C 0.457 0.656 -2.046
H 0.860 -2.261 0.913
Br 1.499 2.231 -0.082
C -0.165 -0.611 1.096
H -1.283 1.164 0.655
C -0.764 0.374 0.111

O=C=C(Br)CO, C3H3BrO2:

Rotational constants (GHz): 2.428, 1.905, 1.126

9
O=C=C(Br)CO C3H3BrO2
O -1.133 -0.101 2.661
C -0.837 -0.234 1.546
H 1.556 -0.581 -1.287
H -0.267 0.853 -1.437
C -0.523 -0.363 0.276
C 0.265 0.637 -0.508
Br -0.989 -1.999 -0.546
H 0.337 1.559 0.066
O 1.591 0.229 -0.772

O=C=C(Br)COC(F)(F)F, C4H2BrF3O2:

Rotational constants (GHz): 1.473, 0.470, 0.387

12
O=C=C(Br)COC(F)(F)F C4H2BrF3O2
O 0.523 0.443 0.635
H 0.493 -0.665 -1.117
F 0.508 2.528 -0.145
F 2.146 1.244 -0.659
C -1.200 -1.090 0.085
C -0.206 -0.144 -0.463
C -1.051 -2.399 0.044
O -0.937 -3.550 -0.011
H -0.705 0.648 -1.019
C 1.256 1.515 0.304
F 1.909 1.921 1.375
Br -2.735 -0.451 0.973

O=C=C(CB(O)O)C(F)F, C4H5BF2O3:

Rotational constants (GHz): 1.482, 0.962, 0.724

15
O=C=C(CB(O)O)C(F)F C4H5BF2O3
H 1.283 -3.201 1.011
H -0.188 2.665 -0.970
B 0.625 -1.451 0.522
F 1.394 1.711 -0.227
H 1.894 -0.182 -0.244
F -0.251 2.409 1.004
H -0.735 -0.070 1.557
C 0.026 1.903 -0.225
O -2.058 0.473 -2.509
C -0.650 -0.507 0.558
O 1.844 -1.097 0.041
H -1.538 -1.129 0.445
O 0.462 -2.704 1.028
C -1.416 0.550 -1.546
C -0.693 0.629 -0.446